# Geometry and vibrations, calculated (gas phase, Å, at the energy minimum)

## CC(C)(C)CC(=O)NCS(C)(=O)=O, C8H17NO3S

Harmonic vibrations (cm^-1): 33, 46, 53, 85, 92, 157, 185, 209, 222, 250, 259, 280, 287, 310, 315, 337, 362, 391, 407, 436, 459, 474, 492, 530, 644, 700, 718, 778, 807, 872, 916, 937, 951, 955, 962, 972, 975, 1024, 1050, 1061, 1122, 1169, 1178, 1236, 1253, 1275, 1288, 1321, 1330, 1355, 1359, 1378, 1405, 1410, 1435, 1436, 1449, 1457, 1483, 1486, 1489, 1494, 1512, 1516, 1522, 1547, 1744, 3022, 3026, 3035, 3041, 3067, 3082, 3095, 3102, 3106, 3106, 3110, 3113, 3123, 3157, 3173, 3187, 3643
Zero-point energy: 159.9 kcal/mol
Entropy at 298.15 K (vibrations below 60 cm^-1 counted as 60): 516.5 J/(mol K)
Rotational constants (GHz): 1.380, 0.391, 0.372

30
CC(C)(C)CC(=O)NCS(C)(=O)=O
H 2.50 -1.82 -2.10
C 1.75 -0.32 0.03
H 2.30 0.21 -0.76
H 0.94 -2.68 1.19
H 2.48 -0.73 0.73
H -1.91 0.22 1.07
O -2.79 3.61 0.84
O -2.15 2.09 -1.02
H -0.22 2.74 1.82
C 0.95 -1.47 -0.61
N 0.53 1.79 0.14
S -2.08 2.47 0.36
H 0.45 -0.36 -2.41
C -0.34 2.75 0.74
C 0.23 -2.29 0.46
C -2.53 1.07 1.35
H -0.57 -1.77 -2.11
H 1.45 -3.21 -1.80
H -2.40 1.32 2.39
H 2.69 -2.77 -0.62
H -0.81 -0.30 -1.17
H -0.16 3.75 0.35
H -0.29 -3.13 -0.00
C 1.96 -2.37 -1.32
H -3.58 0.88 1.12
H 0.65 1.81 -0.86
O 0.59 0.48 1.98
C 0.91 0.66 0.82
C -0.05 -0.94 -1.63
H -0.50 -1.69 1.00

## N#Cc1cnoc1/N=C/c1coc(NC(=O)c2ccccc2)n1, C15H9N5O3

Harmonic vibrations (cm^-1): 13, 16, 27, 47, 52, 71, 80, 118, 127, 148, 166, 178, 227, 240, 271, 322, 329, 385, 403, 410, 420, 489, 496, 500, 544, 547, 618, 624, 631, 646, 671, 698, 715, 728, 734, 747, 793, 801, 811, 836, 864, 905, 907, 926, 950, 952, 984, 998, 1006, 1016, 1018, 1031, 1049, 1095, 1116, 1145, 1161, 1177, 1200, 1202, 1258, 1263, 1273, 1299, 1331, 1354, 1393, 1409, 1415, 1476, 1491, 1513, 1534, 1605, 1631, 1647, 1652, 1665, 1674, 1777, 2292, 3117, 3180, 3190, 3201, 3210, 3216, 3262, 3310, 3636
Zero-point energy: 141.0 kcal/mol
Entropy at 298.15 K (vibrations below 60 cm^-1 counted as 60): 600.0 J/(mol K)
Rotational constants (GHz): 1.012, 0.073, 0.069

32
N#Cc1cnoc1/N=C/c1coc(NC(=O)c2ccccc2)n1
C 0.20 0.33 -0.23
C -3.08 -5.67 -1.34
C 2.84 5.83 1.77
H 4.31 2.98 0.64
H 3.09 6.78 2.21
N -1.93 -3.52 -0.99
H -4.61 -7.22 -0.75
C 3.85 4.92 1.47
C -2.42 -6.17 -2.49
H 0.26 -1.97 -2.36
C 3.54 3.69 0.90
N -1.89 -6.61 -3.43
O 0.70 -0.20 -1.36
C -2.84 -4.49 -0.69
C 1.95 2.03 0.02
C 0.01 -1.36 -1.52
O -3.68 -4.39 0.36
N -4.49 -5.53 0.42
C 2.21 3.36 0.63
H 0.73 6.22 1.72
C -4.12 -6.28 -0.59
H 4.88 5.17 1.68
C 1.51 5.51 1.50
C -0.88 -1.46 -0.50
H 0.09 1.97 0.91
H -2.45 -2.37 0.67
C -1.84 -2.50 -0.22
N 0.65 1.56 0.18
H 0.17 4.06 0.69
C 1.20 4.28 0.93
O 2.80 1.40 -0.56
N -0.74 -0.35 0.34

## ONCOc1nnn[nH]1, C2H5N5O2

Harmonic vibrations (cm^-1): 57, 76, 176, 212, 311, 338, 379, 468, 521, 637, 718, 720, 753, 864, 938, 981, 1005, 1045, 1075, 1122, 1132, 1235, 1287, 1328, 1375, 1385, 1419, 1480, 1486, 1516, 1641, 3099, 3188, 3506, 3682, 3835
Zero-point energy: 64.3 kcal/mol
Entropy at 298.15 K (vibrations below 60 cm^-1 counted as 60): 373.4 J/(mol K)
Rotational constants (GHz): 4.094, 1.038, 0.980

14
ONCOc1nnn[nH]1
H -1.78 -1.23 -1.14
H -0.09 -1.80 -0.87
O -2.09 -0.35 1.25
N 2.60 0.75 0.54
C 0.72 0.60 -0.45
N 2.44 1.88 -0.05
N -1.12 -1.30 0.81
H 0.89 2.58 -1.22
O -0.45 0.25 -0.94
N 1.54 -0.08 0.32
C -0.87 -1.10 -0.57
N 1.25 1.81 -0.68
H -0.28 -1.10 1.34
H -2.76 -0.91 1.65

## N#C[C@@H]([SiH3])C[C@H]1CO1, C5H9NOSi

Harmonic vibrations (cm^-1): 59, 81, 127, 143, 209, 225, 268, 381, 432, 482, 538, 603, 691, 739, 802, 850, 907, 934, 940, 956, 972, 984, 1052, 1098, 1142, 1157, 1168, 1186, 1263, 1287, 1299, 1358, 1462, 1481, 1536, 2261, 2273, 2278, 2304, 3042, 3053, 3098, 3116, 3141, 3213
Zero-point energy: 80.9 kcal/mol
Entropy at 298.15 K (vibrations below 60 cm^-1 counted as 60): 397.1 J/(mol K)
Rotational constants (GHz): 2.316, 1.289, 0.989

17
N#C[C@@H]([SiH3])C[C@H]1CO1
C -0.91 -0.44 -0.35
O 1.51 -0.90 -0.56
H 1.47 -3.02 -0.59
H 1.79 1.51 0.70
H -0.88 -0.28 -1.43
H -1.78 1.50 -0.00
H 0.35 -1.53 1.09
C -0.92 0.93 0.35
H 0.81 2.05 -1.46
H 0.54 -2.19 -1.94
C 0.92 -2.15 -0.93
Si 0.61 2.02 -0.00
C 0.27 -1.28 0.04
H 0.28 3.37 0.48
C -1.07 0.77 1.79
N -1.16 0.63 2.94
H -1.83 -0.98 -0.11

## CSC(=O)c1c(OC(F)(F)F)nc(C)c(Br)c1C(F)F, C10H7BrF5NO2S

Harmonic vibrations (cm^-1): 21, 35, 42, 54, 58, 77, 90, 95, 112, 117, 144, 154, 174, 185, 194, 219, 243, 244, 287, 293, 357, 370, 418, 439, 467, 504, 537, 552, 575, 598, 617, 633, 672, 683, 725, 736, 757, 785, 806, 896, 944, 982, 988, 999, 1038, 1060, 1090, 1121, 1166, 1207, 1236, 1254, 1262, 1289, 1354, 1357, 1387, 1392, 1420, 1441, 1462, 1467, 1478, 1489, 1493, 1600, 1629, 1733, 3050, 3066, 3116, 3125, 3166, 3168, 3170
Zero-point energy: 104.6 kcal/mol
Entropy at 298.15 K (vibrations below 60 cm^-1 counted as 60): 630.0 J/(mol K)
Rotational constants (GHz): 0.305, 0.198, 0.130

27
CSC(=O)c1c(OC(F)(F)F)nc(C)c(Br)c1C(F)F
F 3.69 1.02 -0.43
O 0.59 -2.70 -0.02
H -3.03 -0.63 -1.85
C -2.53 -0.80 -0.90
C -0.03 3.51 -1.71
H 0.81 -3.71 2.46
F 4.03 -0.03 1.41
Br -2.77 2.05 -2.14
H -0.62 -3.76 3.53
H -0.20 3.51 -2.79
N 0.97 1.65 -0.54
C -1.28 0.03 -0.75
C 3.16 0.71 0.74
H -0.76 -4.25 1.82
F 2.95 1.82 1.43
F -2.24 -2.12 -0.80
C -0.27 -3.58 2.52
O 2.04 -0.05 0.62
H 0.96 3.91 -1.50
C 0.94 0.44 -0.04
C -0.00 -1.80 0.52
F -3.40 -0.50 0.10
S -0.70 -1.88 2.13
C -0.12 2.12 -1.16
H -0.79 4.15 -1.27
C -0.15 -0.44 -0.10
C -1.26 1.33 -1.28